Electron affinities of radicals, computed (gas phase, 298.15 K, machine-learned potential, ±0.5 kcal/mol)

radical: anion, electron affinity (kcal/mol)
[O]Cc1cc(-c2ccccc2)ccn1: [O-]Cc1cc(-c2ccccc2)ccn1, 51.8
[O]Cc1cc(Br)ccn1: [O-]Cc1cc(Br)ccn1, 55.5
[O]Cc1cc(F)ccn1: [O-]Cc1cc(F)ccn1, 54.2
[O]Cc1cc(O)ccn1: [O-]Cc1cc(O)ccn1, 52.4
[O]c1ccnc(CO)c1: [O-]c1ccnc(CO)c1, 75.4
[O]Cc1cc(S)ccn1: [O-]Cc1cc(S)ccn1, 53.6
OCc1cc([S])ccn1: OCc1cc([S-])ccn1, 70.9
[O]Cc1ccnc(C2CC2)c1: [O-]Cc1ccnc(C2CC2)c1, 54.9
[O]Cc1ccnc(Cc2ccccc2)c1: [O-]Cc1ccnc(Cc2ccccc2)c1, 56.3
[O]Cc1ccnc(Cl)c1: [O-]Cc1ccnc(Cl)c1, 60.7